**Reaction enthalpies from bond strengths, computed (gas phase, 298.15 K, bond dissociation enthalpies in kJ/mol, machine-learned potential, ±1.8 kJ/mol)**

CC(C)CCl + hydrogen peroxide (OO) → water (O) + CC(C)C(O)Cl: ΔH -281.2 kJ/mol
  broken: H-C in CC(C)CCl 409.8, O-O in hydrogen peroxide (OO) 209.5
  formed: H-O in water (O) 496.4, C-O in CC(C)C(O)Cl 404.1

C[Si](C)(C)CCl + hydrogen fluoride (F) → C[Si](C)(C)CF + hydrogen chloride (Cl): ΔH 42.5 kJ/mol
  broken: C-Cl in C[Si](C)(C)CCl 342.4, F-H in hydrogen fluoride (F) 570.3
  formed: C-F in C[Si](C)(C)CF 439.1, Cl-H in hydrogen chloride (Cl) 431.1

dichloromethane (ClCCl) + hydrogen sulfide (S) → SCCl + hydrogen chloride (Cl): ΔH -18.3 kJ/mol
  broken: C-Cl in dichloromethane (ClCCl) 329.8, S-H in hydrogen sulfide (S) 380.5
  formed: C-S in SCCl 297.5, Cl-H in hydrogen chloride (Cl) 431.1

FC(F)(F)CCl + hydrogen peroxide (OO) → OCCl + OC(F)(F)F: ΔH -268.8 kJ/mol
  broken: C-C in FC(F)(F)CCl 397.0, O-O in hydrogen peroxide (OO) 209.5
  formed: C-O in OCCl 395.7, C-O in OC(F)(F)F 479.6

BrCCC1CC1 + chloromethane (CCl) → methane (C) + ClC(Br)CC1CC1: ΔH -12.6 kJ/mol
  broken: H-C in BrCCC1CC1 414.0, C-Cl in chloromethane (CCl) 349.7
  formed: H-C in methane (C) 438.0, C-Cl in ClC(Br)CC1CC1 338.3